Computed forces (eV/Å, ±0.009) and positions (Å), distorted molecules. Atoms in the order of the SMILES, hydrogens last

## C=Cc1cccnc1Cl

Energy above the relaxed shape: 1.009 eV

15
forces, positions
C 0.607 0.200 -1.936 0.714 -1.560 -2.023
C -0.477 -1.214 2.080 0.665 -0.277 -1.672
C 2.665 5.488 -1.182 0.193 0.071 -0.331
C -2.088 -4.655 0.101 -0.784 -0.525 0.328
C -0.766 4.199 4.375 -1.206 -0.205 1.561
C -1.649 -3.014 0.366 -0.698 1.096 2.110
N 0.100 1.322 0.500 0.193 1.776 1.430
C -1.130 -3.451 -0.181 0.608 1.375 0.258
Cl 0.932 0.718 -0.793 1.762 2.339 -0.478
H -0.152 -0.338 0.461 1.087 -1.753 -3.036
H -0.121 0.022 0.236 0.421 -2.399 -1.421
H 0.334 0.572 -0.947 1.055 0.524 -2.230
H 0.148 0.756 -0.029 -1.172 -1.485 -0.072
H 0.969 0.076 -1.206 -1.999 -0.678 2.200
H 0.630 -0.682 -1.844 -1.042 1.493 3.135

## C=C[C@H](CC(=O)O)S/C=C\NC(C)=O

Energy above the relaxed shape: 2.899 eV

27
forces, positions
C 1.364 -2.714 1.531 -0.390 -0.261 -3.437
C -0.930 2.602 -1.684 0.066 -1.343 -2.680
C 0.429 -2.003 1.663 -0.233 -1.587 -1.273
C -0.813 1.669 3.428 -1.312 -0.756 -0.715
C -4.161 -6.610 -3.695 -2.619 -0.993 -1.263
O 1.707 5.040 1.934 -2.994 -2.193 -1.666
O 4.876 2.261 2.557 -3.497 0.003 -1.444
S -0.486 0.130 -1.225 1.307 -1.408 -0.185
C -0.743 -0.805 3.703 1.706 0.290 -0.516
C 1.345 3.408 -3.368 1.725 1.083 0.603
N 1.008 0.985 -3.545 1.369 0.851 1.897
C -5.562 -14.412 6.191 1.539 1.810 2.827
C 0.636 2.806 -0.147 1.089 1.231 4.250
O 4.338 14.777 -2.643 1.803 2.846 2.690
H 0.101 -0.081 -0.219 -1.053 0.504 -3.050
H -0.367 0.498 -0.049 -0.005 -0.268 -4.448
H 0.310 -0.357 -0.320 0.739 -2.032 -3.139
H 0.447 1.110 -0.639 -0.521 -2.664 -1.050
H 0.545 0.128 -1.887 -1.471 -0.930 0.433
H 0.648 0.407 -0.043 -1.170 0.313 -0.778
H -3.704 -2.043 -1.862 -4.242 -0.321 -1.814
H 0.435 0.544 -1.008 1.956 0.593 -1.485
H -0.667 -1.819 0.347 2.086 2.169 0.433
H -0.953 -3.164 1.835 1.196 -0.079 1.959
H -0.604 -2.652 -0.409 0.815 0.247 4.276
H 0.101 0.237 0.114 1.931 1.331 4.928
H 0.698 0.056 -0.557 0.230 1.785 4.687